Reaction energies (calculated, isolated molecules, 298.15 K, ±0.03 eV)

{"reaction": "CC(=O)OC(CCO)CP(C)C → CC(=O)OC(CC=O)CP(C)C + [H][H] (hydrogen)", "reaction_enthalpy_ev": 0.876}
{"reaction": "CC(=O)OC(CCO)CP(C)C + C (methane) → CC(=O)OCCP(C)C + CCCO (1-propanol)", "reaction_enthalpy_ev": 0.415}
{"reaction": "CC(=O)OC(CCO)CP(C)C + ClCl (chlorine) → CC(=O)OC(CC(O)Cl)CP(C)C + Cl (hydrogen chloride)", "reaction_enthalpy_ev": -1.411}
{"reaction": "CC(=O)OC(CCO)CP(C)C + C (methane) → CC(=O)OC(C)CP(C)C + CCO (ethanol)", "reaction_enthalpy_ev": 0.233}
{"reaction": "CC(=O)OC(CCO)CP(C)C + O (water) → CC(=O)O (acetic acid) + CP(C)CC(O)CCO", "reaction_enthalpy_ev": 0.178}
{"reaction": "CC(=O)OC(CCO)CP(C)C + ClCl (chlorine) → CP(C)CC(CCO)OC(=O)CCl + Cl (hydrogen chloride)", "reaction_enthalpy_ev": -0.865}
{"reaction": "CC(=O)OC(CCO)CP(C)C → C=CC(CP(C)C)OC(C)=O + O (water)", "reaction_enthalpy_ev": 0.537}
{"reaction": "O=[N+]([O-])C(c1ccccc1)c1cccs1 + O[N+](=O)[O-] (nitric acid) → O=[N+]([O-])c1ccccc1C(c1cccs1)[N+](=O)[O-] + O (water)", "reaction_enthalpy_ev": -1.142}
{"reaction": "O=[N+]([O-])C(c1ccccc1)c1cccs1 + 3 [H][H] (hydrogen) → NC(c1ccccc1)c1cccs1 + 2 O (water)", "reaction_enthalpy_ev": -4.618}
{"reaction": "O=[N+]([O-])C(c1ccccc1)c1cccs1 + ClCl (chlorine) → O=[N+]([O-])C(Cl)(c1ccccc1)c1cccs1 + Cl (hydrogen chloride)", "reaction_enthalpy_ev": -0.977}
{"reaction": "O=[N+]([O-])C(c1ccccc1)c1cccs1 + ClCl (chlorine) → O=[N+]([O-])C(c1cccc(Cl)c1)c1cccs1 + Cl (hydrogen chloride)", "reaction_enthalpy_ev": -1.251}
{"reaction": "O=[N+]([O-])C(c1ccccc1)c1cccs1 + O[N+](=O)[O-] (nitric acid) → O=[N+]([O-])c1ccsc1C(c1ccccc1)[N+](=O)[O-] + O (water)", "reaction_enthalpy_ev": -1.233}
{"reaction": "O=[N+]([O-])C(c1ccccc1)c1cccs1 + C (methane) → Cc1ccccc1 (toluene) + O=[N+]([O-])Cc1cccs1", "reaction_enthalpy_ev": 0.150}
{"reaction": "O=[N+]([O-])C(c1ccccc1)c1cccs1 + ClCl (chlorine) → O=[N+]([O-])C(c1ccccc1)c1ccc(Cl)s1 + Cl (hydrogen chloride)", "reaction_enthalpy_ev": -1.091}
{"reaction": "O=[N+]([O-])C(c1ccccc1)c1cccs1 + C (methane) → Cc1cccs1 (2-methylthiophene) + O=[N+]([O-])Cc1ccccc1", "reaction_enthalpy_ev": 0.094}
{"reaction": "CC(=O)CC(=O)CC(=O)O + C#N (hydrogen cyanide) → CC(=O)CC(O)(C#N)CC(=O)O", "reaction_enthalpy_ev": -0.547}
{"reaction": "CC(=O)CC(=O)CC(=O)O + CO (methanol) → COC(C)(O)CC(=O)CC(=O)O", "reaction_enthalpy_ev": -0.458}
{"reaction": "CC(=O)CC(=O)CC(=O)O + C (methane) → CC=O (acetaldehyde) + CCC(=O)CC(=O)O", "reaction_enthalpy_ev": 0.390}
{"reaction": "CC(=O)CC(=O)CC(=O)O + O (water) → CC(O)(O)CC(=O)CC(=O)O", "reaction_enthalpy_ev": -0.321}
{"reaction": "CC(=O)CC(=O)CC(=O)O + CO (methanol) → COC(=O)CC(=O)CC(C)=O + O (water)", "reaction_enthalpy_ev": -0.228}
{"reaction": "CC(=O)CC(=O)CC(=O)O → CC(=O)CC(C)=O (acetylacetone) + O=C=O (carbon dioxide)", "reaction_enthalpy_ev": -0.359}
{"reaction": "CC(=O)CC(=O)CC(=O)O + CO (methanol) → COC(O)(CC(C)=O)CC(=O)O", "reaction_enthalpy_ev": -0.520}
{"reaction": "CC(=O)CC(=O)CC(=O)O + C (methane) → CCC(C)=O (2-butanone) + O=CCC(=O)O", "reaction_enthalpy_ev": 0.428}